# Calculated bond strengths (gas phase, 298.15 K, machine-learned potential, ±2 kJ/mol)

## NCCCc1cccc(S)c1

bond	radicals formed	bond dissociation enthalpy (kJ/mol)
C-C	[CH2]CN + [CH2]c1cccc(S)c1	328
S-H	NCCCc1cccc([S])c1 + [H]	336
C-C	[CH2]N + [CH2]Cc1cccc(S)c1	349
C-N	[NH2] + [CH2]CCc1cccc(S)c1	361
C-S	NCCCc1c[c]ccc1 + [SH]	367
C-H	NCC[CH]c1cccc(S)c1 + [H]	371
C-H	N[CH]CCc1cccc(S)c1 + [H]	387
C-H	NC[CH]Cc1cccc(S)c1 + [H]	416
N-H	[NH]CCCc1cccc(S)c1 + [H]	416
C-C	[CH2]CCN + Sc1c[c]ccc1	434
C-H	NCCCc1c[c]cc(S)c1 + [H]	470
C-H	NCCCc1[c]c(S)ccc1 + [H]	472
C-H	NCCCc1[c]ccc(S)c1 + [H]	473
C-H	NCCCc1cc[c]c(S)c1 + [H]	475

## NCCCc1cccc([N+](=O)[O-])c1

bond	radicals formed	bond dissociation enthalpy (kJ/mol)
C-N	NCCCc1c[c]ccc1 + O=[N+][O-]	310
C-C	[CH2]CN + [CH2]c1cccc([N+](=O)[O-])c1	331
C-C	[CH2]N + [CH2]Cc1cccc([N+](=O)[O-])c1	350
C-N	[NH2] + [CH2]CCc1cccc([N+](=O)[O-])c1	362
C-H	NCC[CH]c1cccc([N+](=O)[O-])c1 + [H]	369
C-H	N[CH]CCc1cccc([N+](=O)[O-])c1 + [H]	387
C-H	NC[CH]Cc1cccc([N+](=O)[O-])c1 + [H]	416
N-H	[NH]CCCc1cccc([N+](=O)[O-])c1 + [H]	417
C-C	[CH2]CCN + O=[N+]([O-])c1c[c]ccc1	439
C-H	NCCCc1[c]ccc([N+](=O)[O-])c1 + [H]	473
C-H	NCCCc1c[c]cc([N+](=O)[O-])c1 + [H]	473
C-H	NCCCc1[c]c([N+](=O)[O-])ccc1 + [H]	481
C-H	NCCCc1cc[c]c([N+](=O)[O-])c1 + [H]	484

## NCCc1cccc(-c2ccccc2)c1

bond	radicals formed	bond dissociation enthalpy (kJ/mol)
C-C	[CH2]N + [CH2]c1cccc(-c2ccccc2)c1	298
C-N	[NH2] + [CH2]Cc1cccc(-c2ccccc2)c1	363
C-H	NC[CH]c1cccc(-c2ccccc2)c1 + [H]	375
C-H	N[CH]Cc1cccc(-c2ccccc2)c1 + [H]	385
N-H	[NH]CCc1cccc(-c2ccccc2)c1 + [H]	420
C-C	[CH2]CN + [c]1cccc(-c2ccccc2)c1	435
C-H	NCCc1[c]c(-c2ccccc2)ccc1 + [H]	470
C-H	NCCc1c[c]cc(-c2ccccc2)c1 + [H]	470
C-H	NCCc1cccc(-c2[c]cccc2)c1 + [H]	470
C-H	NCCc1cccc(-c2c[c]ccc2)c1 + [H]	471
C-H	NCCc1cc[c]c(-c2ccccc2)c1 + [H]	472
C-H	NCCc1[c]ccc(-c2ccccc2)c1 + [H]	472
C-H	NCCc1cccc(-c2cc[c]cc2)c1 + [H]	473
C-C	NCCc1c[c]ccc1 + [c]1ccccc1	493